## Conformers (computed, gas phase, atoms numbered as in the SMILES, hydrogens last, ±0.4 kJ/mol)

### C#C[C@@H]1CN[C@@H]2OCC[C@]2(NN)C[C@]1(OCC)C(F)F

conformer  shape                                                                                                                                            relative energy (kJ/mol)
1          C9-C10-N11-N12 -57°; C10-N11-N12-H32 -151°; C13-C14-O15-C16 -69°; C14-O15-C16-C17 163°; C13-C14-C18-F19 55°                                      0.0
2          C9-C10-N11-N12 -57°; C10-N11-N12-H32 88°; C13-C14-O15-C16 -68°; C14-O15-C16-C17 162°; C13-C14-C18-F19 -179°                                      9.9
3          C9-C10-N11-N12 51°; C10-N11-N12-H32 -162°; C13-C14-O15-C16 -173°; C14-O15-C16-C17 -177°; C13-C14-C18-F19 -47°; hydrogen bond N11-H···O15 2.19 Å  13.4
4          C9-C10-N11-N12 65°; C10-N11-N12-H32 -151°; C13-C14-O15-C16 -63°; C14-O15-C16-C17 165°; C13-C14-C18-F19 49°; hydrogen bond N11-H···O15 2.17 Å     19.5
5          C9-C10-N11-N12 -59°; C10-N11-N12-H32 30°; C13-C14-O15-C16 -53°; C14-O15-C16-C17 -118°; C13-C14-C18-F19 -57°                                      19.8

### C#C[C@@H]1CN[C@@H]2OCC[C@@H]2[C@@H]1Cl

conformer  shape                                                                         relative energy (kJ/mol)
1          C2 on C3 equatorial; O7 on C6 axial; C9 on C10 equatorial; Cl12 on C11 axial  0.0
2          C2 on C3 axial; O7 on C6 equatorial; C9 on C10 axial; Cl12 on C11 equatorial  5.2
3          differs in other angles                                                       13.0
4          differs in other angles                                                       19.1
5          differs in other angles                                                       26.2

### C#C[C@@H]1CN[C@@H]2OCC[C@@H]2[C@H]1Cl

conformer  shape                                                                              relative energy (kJ/mol)
1          C2 on C3 equatorial; O7 on C6 axial; C9 on C10 equatorial; Cl12 on C11 equatorial  0.0
2          differs in other angles                                                            20.6
3          differs in other angles                                                            20.9
4          differs in other angles                                                            27.4
5          differs in other angles                                                            31.1